**Calculated reaction enthalpies from bond strengths (gas phase, 298.15 K, bond dissociation enthalpies in kJ/mol, machine-learned potential, ±1.9 kJ/mol)**

Oc1cc(O)on1 + ammonia (N) -> hydroxylamine (NO) + Oc1ccon1
Broken: O-C in Oc1cc(O)on1 499.2, N-H in ammonia (N) 448.6
Formed: O-N in hydroxylamine (NO) 265.9, C-H in Oc1ccon1 495.6
ΔH = 947.8 - 761.5 = 186.3 kJ/mol

Sc1cc(S)on1 + hydrogen bromide (Br) -> Sc1cc(Br)on1 + hydrogen sulfide (S)
Broken: C-S in Sc1cc(S)on1 389.2, Br-H in hydrogen bromide (Br) 364.7
Formed: C-Br in Sc1cc(Br)on1 352.1, S-H in hydrogen sulfide (S) 380.5
ΔH = 753.9 - 732.6 = 21.3 kJ/mol

Sc1ccon1 + methane (C) -> CSc1ccon1 + hydrogen ([H][H])
Broken: S-H in Sc1ccon1 353.9, C-H in methane (C) 438.0
Formed: S-C in CSc1ccon1 304.3, H-H in hydrogen ([H][H]) 435.4
ΔH = 791.9 - 739.7 = 52.2 kJ/mol

c1cc(C2CO2)on1 + methane (C) -> Cc1ccno1 + ethylene oxide (C1CO1)
Broken: C-C in c1cc(C2CO2)on1 483.5, C-H in methane (C) 438.0
Formed: C-C in Cc1ccno1 471.4, C-H in ethylene oxide (C1CO1) 434.8
ΔH = 921.5 - 906.2 = 15.3 kJ/mol

C=C(C)c1cncs1 + hydrogen sulfide (S) -> C=C(C)S + c1cscn1
Broken: C-C in C=C(C)c1cncs1 504.0, S-H in hydrogen sulfide (S) 380.5
Formed: C-S in C=C(C)S 353.2, C-H in c1cscn1 497.3
ΔH = 884.5 - 850.5 = 34.0 kJ/mol